Calculated conformers (gas phase, atoms numbered as in the SMILES, hydrogens last, from a machine-learned potential, ±0.4 kJ/mol)

COc1ccc(-c2ccc(NC(C)=O)[nH]2)cc1

| conformer | shape | relative energy (kJ/mol) |
| --- | --- | --- |
| 1 | C1-O2-C3-C4 -180°; C5-C6-C7-C8 -20°; C9-C10-N11-C12 179°; C10-N11-C12-C13 179°; hydrogen bond N15-H···O14 2.01 Å | 0.0 |
| 2 | C1-O2-C3-C4 180°; C5-C6-C7-C8 -159°; C9-C10-N11-C12 -179°; C10-N11-C12-C13 -179°; hydrogen bond N15-H···O14 2.01 Å | 0.5 |

COc1ccc(-c2ccc(O)[nH]2)cc1

| conformer | shape | relative energy (kJ/mol) |
| --- | --- | --- |
| 1 | C1-O2-C3-C4 -1°; C5-C6-C7-C8 154°; C9-C10-O11-H22 4° | 0.0 |
| 2 | C1-O2-C3-C4 0°; C5-C6-C7-C8 -27°; C9-C10-O11-H22 4° | 0.2 |

COc1ccc(-c2ccc([N+](=O)[O-])[nH]2)cc1

| conformer | shape | relative energy (kJ/mol) |
| --- | --- | --- |
| 1 | C1-O2-C3-C4 -179°; C5-C6-C7-C8 -24°; C9-C10-N11-O12 179° | 0.0 |
| 2 | C1-O2-C3-C4 0°; C5-C6-C7-C8 -27°; C9-C10-N11-O12 179° | 0.2 |

COc1ccc(-c2ccco2)[nH]1

| conformer | shape | relative energy (kJ/mol) |
| --- | --- | --- |
| 1 | C1-O2-C3-C4 1°; C5-C6-C7-C8 0° | 0.0 |
| 2 | C1-O2-C3-C4 0°; C5-C6-C7-C8 179° | 3.7 |
| 3 | C1-O2-C3-C4 -180°; C5-C6-C7-C8 0° | 14.7 |
| 4 | C1-O2-C3-C4 179°; C5-C6-C7-C8 180° | 20.0 |